**Calculated geometry (gas phase, Å, at the energy minimum)**

O=[N+]([O-])c1cnc(S(=O)(=O)NC(F)(F)F)c(F)n1, C5H2F4N4O4S

Rotational constants (GHz): 0.717, 0.235, 0.201

20
O=[N+]([O-])c1cnc(S(=O)(=O)NC(F)(F)F)c(F)n1
O 2.624 0.276 3.575
N 2.948 0.695 2.473
O 3.934 1.347 2.207
C 2.023 0.358 1.364
C 0.869 -0.356 1.633
N 0.034 -0.642 0.630
C 0.358 -0.223 -0.579
S -0.751 -0.655 -1.915
O -0.883 0.473 -2.758
O -0.332 -1.932 -2.366
N -2.188 -0.886 -1.167
C -3.004 0.198 -0.743
F -3.634 0.760 -1.757
F -2.316 1.159 -0.121
F -3.901 -0.285 0.109
C 1.552 0.476 -0.803
F 1.887 0.844 -2.015
N 2.378 0.773 0.164
H 0.621 -0.690 2.627
H -2.220 -1.691 -0.559

NCc1csc(C(N)=O)n1, C5H7N3OS

Rotational constants (GHz): 2.033, 0.797, 0.594

17
NCc1csc(C(N)=O)n1
N 2.209 0.487 -1.730
C 0.932 1.191 -1.679
C -0.160 0.454 -0.961
C -1.339 0.014 -1.496
S -2.271 -0.811 -0.325
C -1.025 -0.519 0.814
C -1.174 -1.010 2.213
N -0.131 -0.702 3.009
O -2.164 -1.626 2.559
N 0.008 0.141 0.366
H 2.090 -0.403 -2.197
H 2.510 0.274 -0.787
H 1.096 2.148 -1.184
H 0.610 1.406 -2.697
H -1.688 0.138 -2.507
H 0.643 -0.185 2.635
H -0.147 -0.998 3.966

C=C/C=C/CO, C5H8O

Rotational constants (GHz): 16.657, 1.312, 1.300

14
C=C/C=C/CO
C -0.922 -2.064 1.741
C -0.522 -1.571 0.563
C 0.011 -0.230 0.395
C 0.420 0.271 -0.778
C 0.952 1.656 -0.940
O 0.173 2.421 -1.853
H -1.316 -3.065 1.829
H -0.861 -1.470 2.643
H -0.591 -2.185 -0.327
H 0.078 0.387 1.287
H 0.351 -0.332 -1.677
H 1.011 2.149 0.034
H 1.954 1.639 -1.368
H -0.737 2.393 -1.549

COC/C=C/OCC(=O)OC, C7H12O4

Rotational constants (GHz): 1.492, 0.663, 0.533

23
COC/C=C/OCC(=O)OC
C -1.563 2.321 -0.669
O -2.476 1.250 -0.798
C -2.018 0.254 -1.695
C -0.810 -0.466 -1.186
C 0.356 -0.396 -1.829
O 1.540 -0.962 -1.482
C 1.562 -1.629 -0.250
C 1.488 -0.667 0.922
O 1.628 0.522 0.861
O 1.271 -1.353 2.053
C 1.228 -0.544 3.237
H -2.026 3.050 -0.011
H -0.612 1.996 -0.243
H -1.371 2.786 -1.642
H -1.800 0.699 -2.674
H -2.858 -0.430 -1.812
H -0.922 -0.994 -0.248
H 0.462 0.153 -2.754
H 2.514 -2.154 -0.197
H 0.760 -2.365 -0.168
H 1.068 -1.235 4.056
H 0.412 0.171 3.170
H 2.165 -0.008 3.360